Bond strengths, computed (gas phase, 298.15 K, from a machine-learned potential, ±0.5 kcal/mol)

NCC(O)=NO:

bond: radicals formed, bond dissociation enthalpy (kcal/mol)
C-N: [NH2] + [CH2]C(O)=NO, 75.8
C-C: [CH2]N + O[C]=NO, 100.4
C-O: NC[C]=NO + [OH], 112.3
N-O: [N]=C(O)CN + [OH], 66.8
N-H: [NH]CC(O)=NO + [H], 101.2
C-H: N[CH]C(O)=NO + [H], 81.8
O-H: NCC([O])=NO + [H], 84.6
O-H: NCC(O)=N[O] + [H], 91.4

NCCC=NO:

C-N: [NH2] + [CH2]CC=NO, 86.5
C-C: [CH2]N + [CH2]C=NO, 68.4
C-C: [CH2]CN + [CH]=NO, 97.8
N-O: [N]=CCCN + [OH], 61.2
N-H: [NH]CCC=NO + [H], 100.2
C-H: N[CH]CC=NO + [H], 91.6
C-H: NC[CH]C=NO + [H], 86.2
C-H: NCC[C]=NO + [H], 103.5
O-H: NCCC=N[O] + [H], 84.5

Nc1ccc(C(CC2CO2)=NO)cc1:

C-N: [NH2] + ON=C(CC1CO1)c1cc[c]cc1, 104.8
C-C: Nc1cc[c]cc1 + ON=[C]CC1CO1, 112.6
C-C: Nc1ccc([C]=NO)cc1 + [CH2]C1CO1, 92.3
C-C: [CH2]C(=NO)c1ccc(N)cc1 + [CH]1CO1, 84.6
N-O: [N]=C(CC1CO1)c1ccc(N)cc1 + [OH], 63.0
N-H: [NH]c1ccc(C(CC2CO2)=NO)cc1 + [H], 90.1
C-H: Nc1[c]cc(C(CC2CO2)=NO)cc1 + [H], 113.1
C-H: Nc1c[c]c(C(CC2CO2)=NO)cc1 + [H], 113.5
C-H: Nc1ccc(C([CH]C2CO2)=NO)cc1 + [H], 88.0
C-H: Nc1ccc(C(C[C]2CO2)=NO)cc1 + [H], 102.5
C-H: Nc1ccc(C(CC2[CH]O2)=NO)cc1 + [H], 103.7
O-H: Nc1ccc(C(CC2CO2)=N[O])cc1 + [H], 84.3

Nc1ccc(CC=NO)cc1:

C-N: [NH2] + ON=CCc1cc[c]cc1, 104.2
C-C: Nc1cc[c]cc1 + [CH2]C=NO, 89.1
C-C: [CH2]c1ccc(N)cc1 + [CH]=NO, 84.0
N-O: [N]=CCc1ccc(N)cc1 + [OH], 61.6
N-H: [NH]c1ccc(CC=NO)cc1 + [H], 90.5
C-H: Nc1[c]cc(CC=NO)cc1 + [H], 113.1
C-H: Nc1c[c]c(CC=NO)cc1 + [H], 112.5
C-H: Nc1ccc([CH]C=NO)cc1 + [H], 78.4
C-H: Nc1ccc(C[C]=NO)cc1 + [H], 105.0
O-H: Nc1ccc(CC=N[O])cc1 + [H], 84.4

O=C(O)C(CF)=NO:

C-O: O=[C]C(CF)=NO + [OH], 109.4
C-C: O=[C]O + ON=[C]CF, 94.8
C-C: O=C(O)[C]=NO + [CH2]F, 96.9
C-F: [CH2]C(=NO)C(=O)O + [F], 93.9
N-O: [N]=C(CF)C(=O)O + [OH], 63.6
O-H: [O]C(=O)C(CF)=NO + [H], 111.3
C-H: O=C(O)C([CH]F)=NO + [H], 88.2
O-H: [O]N=C(CF)C(=O)O + [H], 82.1

O=C(O)CC(=NO)OC(F)(F)F:

C-O: O=[C]CC(=NO)OC(F)(F)F + [OH], 109.4
C-C: O=[C]O + [CH2]C(=NO)OC(F)(F)F, 79.1
C-C: [CH2]C(=O)O + ON=[C]OC(F)(F)F, 96.3
N-O: [N]=C(CC(=O)O)OC(F)(F)F + [OH], 63.9
C-O: O=C(O)C[C]=NO + [O]C(F)(F)F, 103.9
C-O: [O]C(CC(=O)O)=NO + F[C](F)F, 75.0
C-F: O=C(O)CC(=NO)O[C](F)F + [F], 126.7
O-H: [O]C(=O)CC(=NO)OC(F)(F)F + [H], 110.8
C-H: O=C(O)[CH]C(=NO)OC(F)(F)F + [H], 89.2
O-H: [O]N=C(CC(=O)O)OC(F)(F)F + [H], 89.3

O=C(O)CC(COc1ccccc1)=NO:

C-O: O=[C]CC(COc1ccccc1)=NO + [OH], 109.6
C-C: O=[C]O + [CH2]C(COc1ccccc1)=NO, 79.8
C-C: [CH2]C(=O)O + ON=[C]COc1ccccc1, 95.3
C-C: O=C(O)C[C]=NO + [CH2]Oc1ccccc1, 96.7
C-O: [CH2]C(CC(=O)O)=NO + [O]c1ccccc1, 54.1
C-O: [O]CC(CC(=O)O)=NO + [c]1ccccc1, 102.2
N-O: [N]=C(COc1ccccc1)CC(=O)O + [OH], 63.1
O-H: [O]C(=O)CC(COc1ccccc1)=NO + [H], 110.3
C-H: O=C(O)[CH]C(COc1ccccc1)=NO + [H], 88.2
C-H: O=C(O)CC([CH]Oc1ccccc1)=NO + [H], 84.0
C-H: O=C(O)CC(COc1[c]cccc1)=NO + [H], 112.9
C-H: O=C(O)CC(COc1c[c]ccc1)=NO + [H], 112.6
C-H: O=C(O)CC(COc1cc[c]cc1)=NO + [H], 113.7
O-H: [O]N=C(COc1ccccc1)CC(=O)O + [H], 85.1

O=C(O)CC(S)=NO:

C-O: O=[C]CC(S)=NO + [OH], 109.0
C-C: O=[C]O + [CH2]C(S)=NO, 79.6
C-C: [CH2]C(=O)O + ON=[C]S, 91.8
C-S: O=C(O)C[C]=NO + [SH], 84.8
N-O: [N]=C(S)CC(=O)O + [OH], 64.3
O-H: [O]C(=O)CC(S)=NO + [H], 110.0
C-H: O=C(O)[CH]C(S)=NO + [H], 87.7
S-H: O=C(O)CC([S])=NO + [H], 83.2
O-H: [O]N=C(S)CC(=O)O + [H], 87.9